## Bonds broken and formed, calculated (gas phase, 298.15 K, bond dissociation enthalpies in kcal/mol, machine-learned potential, ±0.5 kcal/mol)

Cc1ccccc1 + Cl -> Clc1ccccc1 + C: ΔH 4.4 kcal/mol
  broken: C-C in Cc1ccccc1 103.0, Cl-H in Cl 103.0
  formed: C-Cl in Clc1ccccc1 96.9, C-H in C 104.7

CC(O)=NO + C -> CO + CC(=N)O: ΔH -18.8 kcal/mol
  broken: O-N in CC(O)=NO 67.1, C-H in C 104.7
  formed: O-C in CO 91.8, N-H in CC(=N)O 98.8

C#Cc1cccnc1CCO + ClCl -> C#Cc1ccc(Cl)nc1CCO + Cl: ΔH -30.5 kcal/mol
  broken: C-H in C#Cc1cccnc1CCO 108.1, Cl-Cl in ClCl 57.8
  formed: C-Cl in C#Cc1ccc(Cl)nc1CCO 93.4, H-Cl in Cl 103.0

C=Cc1ccc(OC(C)=O)[nH]1 + O -> CC(=O)Oc1ccc(O)[nH]1 + C=C: ΔH 19.1 kcal/mol
  broken: C-C in C=Cc1ccc(OC(C)=O)[nH]1 125.9, O-H in O 118.6
  formed: C-O in CC(=O)Oc1ccc(O)[nH]1 114.9, C-H in C=C 110.5

Cc1nc(S(C)(=O)=O)cs1 + BrBr -> CBr + CS(=O)(=O)c1csc(Br)n1: ΔH 5.3 kcal/mol
  broken: C-C in Cc1nc(S(C)(=O)=O)cs1 106.1, Br-Br in BrBr 46.0
  formed: C-Br in CBr 70.2, C-Br in CS(=O)(=O)c1csc(Br)n1 76.6